Calculated geometry and vibrations (isolated molecules, Å, at the energy minimum)

**CC(C)[C@@H]1CC[C@H](S(C)(=O)=O)CC1, C10H20O2S**

33
CC(C)[C@@H]1CC[C@H](S(C)(=O)=O)CC1
H -0.687 -1.632 -4.065
C -0.752 0.239 -1.116
O 1.958 0.125 -2.581
H -0.748 -2.151 1.144
H 0.077 3.253 2.251
H -0.653 -1.899 -1.444
C 0.198 1.154 1.743
H -2.321 -0.598 0.085
H -1.418 -0.127 2.265
C -0.739 -0.023 1.412
H -1.374 2.335 2.653
C 0.875 -1.365 -0.020
H -2.163 1.136 0.242
H -0.047 1.072 -1.098
H 1.363 -2.331 -0.138
C 0.030 -1.064 -1.259
H 0.707 -0.942 -4.934
S 1.126 -1.043 -2.669
H 1.594 1.754 3.283
H 0.337 0.653 3.846
H -1.406 0.388 -1.977
H -1.041 2.786 0.979
C 0.059 -0.843 -4.066
H 0.906 1.291 0.921
H -0.395 0.143 -4.047
C -0.003 -1.355 1.229
H 1.663 -0.614 0.061
C -1.591 0.213 0.161
H 0.602 -1.593 2.103
C -0.582 2.455 1.909
O 1.729 -2.342 -2.774
H 1.692 0.045 2.892
C 1.004 0.880 3.010

Frequencies (harmonic, cm-1): 33, 44, 50, 153, 165, 178, 206, 217, 221, 258, 279, 310, 335, 354, 392, 398, 417, 426, 467, 493, 507, 538, 626, 757, 777, 804, 809, 852, 895, 917, 934, 955, 960, 967, 976, 981, 1026, 1041, 1068, 1096, 1105, 1120, 1169, 1176, 1196, 1197, 1211, 1241, 1285, 1308, 1318, 1322, 1344, 1351, 1364, 1369, 1371, 1378, 1389, 1394, 1405, 1410, 1424, 1461, 1467, 1487, 1493, 1500, 1501, 1511, 1512, 1512, 1531, 3002, 3023, 3026, 3027, 3030, 3035, 3038, 3047, 3056, 3063, 3093, 3096, 3097, 3099, 3105, 3110, 3119, 3122, 3166, 3180
Zero-point energy: 184.8 kcal/mol
Entropy at 298.15 K (vibrations below 60 cm^-1 counted as 60): 490.7 J/(mol K)
Rotational constants (GHz): 1.398, 0.389, 0.373

**CC(C)[C@@H]1CC[C@@H]([N+](=O)[O-])CC1, C9H17NO2**

29
CC(C)[C@@H]1CC[C@@H]([N+](=O)[O-])CC1
H -0.493 0.017 2.422
H -1.780 1.079 0.601
C -0.369 -0.246 -0.376
C -0.653 -1.346 -2.645
H -2.760 1.026 -1.282
H -0.810 -1.133 0.099
H -2.964 -0.724 -1.192
O 1.645 -0.353 3.843
C -2.481 0.083 -1.746
H 0.412 -1.460 -2.833
H -1.012 -2.257 -2.161
H 1.375 -1.404 1.501
O 2.800 1.450 3.508
H 1.594 0.402 -0.961
H -0.340 1.871 -0.010
H -2.889 0.080 -2.757
H 1.885 1.594 1.361
C 1.766 -0.532 0.975
H -0.515 0.753 -2.257
H 1.406 -1.341 -0.968
H 2.848 -0.643 0.906
N 2.004 0.592 3.157
C -0.969 -0.125 -1.784
H -0.322 1.771 2.467
C 1.417 0.706 1.780
C 1.148 -0.438 -0.417
C -0.087 0.878 1.887
C -0.702 0.968 0.494
H -1.151 -1.267 -3.611

Frequencies (harmonic, cm-1): 23, 50, 58, 145, 180, 203, 220, 225, 269, 272, 338, 382, 405, 406, 459, 483, 524, 536, 733, 755, 804, 808, 868, 899, 920, 930, 942, 973, 975, 1000, 1027, 1054, 1081, 1108, 1116, 1139, 1193, 1199, 1203, 1252, 1261, 1283, 1314, 1327, 1329, 1350, 1357, 1377, 1384, 1388, 1391, 1406, 1407, 1420, 1425, 1488, 1494, 1496, 1499, 1507, 1512, 1513, 1526, 1608, 2981, 3002, 3012, 3019, 3030, 3033, 3048, 3050, 3093, 3096, 3100, 3100, 3101, 3106, 3117, 3125, 3127
Zero-point energy: 162.1 kcal/mol
Entropy at 298.15 K (vibrations below 60 cm^-1 counted as 60): 458.7 J/(mol K)
Rotational constants (GHz): 2.389, 0.433, 0.400

**C[C@@H]1CC[C@@H](C#N)CC1, C8H13N**

22
C[C@@H]1CC[C@@H](C#N)CC1
N -3.004 1.898 2.328
C -2.351 1.235 1.639
H -0.407 2.101 0.002
H -0.735 -0.792 2.398
H -0.004 -1.870 0.286
C -0.964 1.250 -0.397
C -0.339 -0.187 1.582
H 0.233 0.627 2.033
C 1.982 -1.061 -1.397
H -0.642 -0.405 -1.733
C -0.058 0.404 -1.282
C 0.562 -1.018 0.677
H 2.818 -1.486 -0.842
C -1.494 0.420 0.777
H -1.799 1.654 -0.970
C 1.101 -0.208 -0.499
H 1.407 -1.887 -1.820
H -2.110 -0.392 0.381
H 2.386 -0.477 -2.224
H 1.389 -1.429 1.258
H 1.703 0.613 -0.093
H 0.327 1.010 -2.104

Frequencies (harmonic, cm-1): 83, 140, 202, 222, 244, 304, 318, 356, 429, 447, 507, 554, 573, 780, 800, 846, 904, 938, 948, 976, 1018, 1028, 1060, 1079, 1117, 1127, 1175, 1199, 1254, 1272, 1288, 1325, 1334, 1342, 1343, 1371, 1390, 1406, 1410, 1416, 1485, 1493, 1497, 1505, 1507, 1507, 2289, 3000, 3010, 3018, 3029, 3032, 3039, 3046, 3073, 3076, 3094, 3098, 3102, 3112
Zero-point energy: 123.7 kcal/mol
Entropy at 298.15 K (vibrations below 60 cm^-1 counted as 60): 380.6 J/(mol K)
Rotational constants (GHz): 4.200, 0.930, 0.805

**CC(C)[C@@H]1CC[C@@H](C)CC1, C10H20**

30
CC(C)[C@@H]1CC[C@@H](C)CC1
H -0.954 2.686 -0.799
C 1.866 -1.044 -0.364
H -0.164 -1.002 -1.041
H 2.649 0.203 -1.983
H 1.228 -3.090 -0.670
H -2.991 3.076 0.689
H 1.881 -1.294 -2.514
H 3.480 -1.331 -1.775
H 0.798 1.182 -1.662
H -3.654 1.521 0.187
C -1.596 1.421 0.828
H -0.252 -1.734 1.311
H 2.471 -0.506 0.376
H -1.635 1.145 -1.294
C -1.593 -0.065 1.164
C -2.996 2.008 0.909
H -3.426 1.868 1.901
C 0.445 -0.465 -0.299
C -0.984 1.622 -0.552
H -2.257 -0.581 0.461
H 1.594 -2.720 1.016
C 1.896 -2.530 -0.012
C -0.197 -0.672 1.074
H 0.447 -0.211 1.832
H 2.901 -2.931 -0.140
C 2.505 -0.846 -1.736
C 0.415 1.023 -0.655
H 1.087 1.557 0.027
H -0.957 1.932 1.558
H -2.008 -0.223 2.162

Frequencies (harmonic, cm-1): 48, 77, 170, 208, 214, 234, 242, 244, 311, 319, 369, 407, 421, 449, 472, 489, 568, 785, 797, 836, 878, 904, 928, 934, 955, 971, 975, 1005, 1027, 1051, 1085, 1090, 1117, 1141, 1152, 1197, 1206, 1210, 1256, 1265, 1286, 1313, 1327, 1343, 1346, 1356, 1374, 1379, 1390, 1401, 1405, 1412, 1415, 1422, 1482, 1488, 1494, 1494, 1503, 1504, 1505, 1507, 1511, 1525, 2970, 2993, 2999, 3000, 3006, 3007, 3013, 3024, 3027, 3030, 3058, 3062, 3085, 3087, 3095, 3097, 3102, 3105, 3124, 3126
Zero-point energy: 177.5 kcal/mol
Entropy at 298.15 K (vibrations below 60 cm^-1 counted as 60): 426.5 J/(mol K)
Rotational constants (GHz): 2.845, 0.716, 0.605

**C[C@@H]1CC[C@H](CN)CC1, C8H17N**

26
C[C@@H]1CC[C@H](CN)CC1
C -0.745 -1.207 0.958
C 0.547 -1.352 -1.182
C -0.547 0.828 -0.523
H -0.281 2.646 -1.631
H -2.414 2.835 -0.509
H 2.024 -0.708 1.145
C 1.729 -1.750 1.024
H -0.799 -1.549 1.994
H 1.563 0.506 -0.747
H 1.631 -2.181 2.021
C 0.424 -1.891 0.246
H -1.665 2.954 0.925
H -1.678 -1.511 0.475
C -0.431 2.350 -0.590
H 0.686 0.509 -2.263
C 0.638 0.171 -1.225
H 0.223 0.660 1.471
H -1.527 0.746 1.403
H -0.334 -1.664 -1.752
H 0.198 -2.959 0.182
N -1.551 3.122 -0.065
H -1.462 0.535 -1.056
H 2.542 -2.265 0.512
H 0.468 2.658 -0.049
C -0.652 0.316 0.910
H 1.415 -1.798 -1.672

Frequencies (harmonic, cm-1): 80, 120, 190, 201, 235, 241, 284, 354, 370, 397, 436, 461, 507, 633, 776, 793, 798, 864, 877, 905, 948, 967, 993, 998, 1011, 1066, 1076, 1102, 1113, 1124, 1144, 1199, 1206, 1221, 1282, 1294, 1317, 1337, 1360, 1369, 1381, 1383, 1388, 1396, 1406, 1412, 1418, 1484, 1488, 1491, 1496, 1507, 1512, 1515, 1664, 2976, 3013, 3015, 3017, 3018, 3026, 3032, 3037, 3060, 3063, 3066, 3068, 3072, 3105, 3114, 3501, 3589
Zero-point energy: 153.5 kcal/mol
Entropy at 298.15 K (vibrations below 60 cm^-1 counted as 60): 395.2 J/(mol K)
Rotational constants (GHz): 3.080, 0.972, 0.869

**C[C@@H]1CC[C@@H](CN)CC1, C8H17N**

26
C[C@@H]1CC[C@@H](CN)CC1
H -2.159 0.359 -0.474
C 0.195 -1.077 -0.596
C -1.292 0.962 -0.771
H -2.488 2.728 -1.159
H 0.901 -1.701 -1.147
C -1.771 2.087 -1.674
H -2.250 1.697 -2.573
C -0.646 1.506 0.499
H 1.716 0.067 0.377
H 0.341 0.805 2.290
H 0.469 -2.250 1.900
C -0.315 0.043 -1.497
H -0.930 2.709 -1.986
H -0.644 -1.722 -0.309
H 1.712 -1.186 2.520
H 0.535 0.641 -1.843
N 2.355 -2.536 1.089
H 2.015 -3.041 0.281
C 0.843 -0.531 0.672
H 3.160 -2.006 0.781
H -0.984 -0.211 1.748
H -0.790 -0.375 -2.388
C 1.327 -1.640 1.605
H 0.192 2.153 0.216
C -0.135 0.387 1.400
H -1.359 2.132 1.039

Frequencies (harmonic, cm-1): 79, 120, 191, 222, 229, 244, 283, 303, 343, 402, 446, 458, 488, 580, 778, 798, 811, 866, 890, 909, 934, 964, 984, 1018, 1039, 1074, 1082, 1090, 1114, 1141, 1152, 1198, 1218, 1253, 1282, 1288, 1317, 1338, 1342, 1343, 1377, 1388, 1394, 1402, 1405, 1411, 1414, 1483, 1488, 1492, 1497, 1504, 1506, 1506, 1664, 2978, 2994, 3002, 3006, 3008, 3013, 3025, 3026, 3060, 3062, 3064, 3066, 3073, 3098, 3106, 3502, 3590
Zero-point energy: 153.3 kcal/mol
Entropy at 298.15 K (vibrations below 60 cm^-1 counted as 60): 396.7 J/(mol K)
Rotational constants (GHz): 3.731, 0.875, 0.754